## Bond strengths, calculated (gas phase, 298.15 K, machine-learned potential, ±0.6 kcal/mol)

### NC(=O)c1cccc(C(N)=O)c1C(F)(F)F

bond: radicals formed | bond dissociation enthalpy (kcal/mol)
- C-F: NC(=O)c1cccc(C(N)=O)c1[C](F)F + [F] | 119.2
- C-H: NC(=O)c1[c]ccc(C(N)=O)c1C(F)(F)F + [H] | 113.4
- C-H: NC(=O)c1c[c]cc(C(N)=O)c1C(F)(F)F + [H] | 113.3
- N-H: [NH]C(=O)c1cccc(C(N)=O)c1C(F)(F)F + [H] | 112.3
- C-N: [NH2] + NC(=O)c1cccc([C]=O)c1C(F)(F)F | 98.3
- C-C: NC(=O)c1[c]c(C(N)=O)ccc1 + F[C](F)F | 97.9
- C-C: N[C]=O + NC(=O)c1ccc[c]c1C(F)(F)F | 95.7

### NC(=O)c1cccc(N)c1Cc1ccccc1

- C-H: NC(=O)c1cc[c]c(N)c1Cc1ccccc1 + [H] | 113.0
- C-H: NC(=O)c1c[c]cc(N)c1Cc1ccccc1 + [H] | 112.8
- C-H: NC(=O)c1cccc(N)c1Cc1cc[c]cc1 + [H] | 112.8
- C-H: NC(=O)c1[c]ccc(N)c1Cc1ccccc1 + [H] | 112.5
- C-H: NC(=O)c1cccc(N)c1Cc1c[c]ccc1 + [H] | 112.3
- C-H: NC(=O)c1cccc(N)c1Cc1[c]cccc1 + [H] | 112.2
- N-H: [NH]C(=O)c1cccc(N)c1Cc1ccccc1 + [H] | 111.5
- C-N: NC(=O)c1ccc[c]c1Cc1ccccc1 + [NH2] | 105.2
- C-C: N[C]=O + Nc1ccc[c]c1Cc1ccccc1 | 99.6
- C-N: [NH2] + Nc1cccc([C]=O)c1Cc1ccccc1 | 97.2
- C-C: [CH2]c1c(N)cccc1C(N)=O + [c]1ccccc1 | 92.7
- N-H: [NH]c1cccc(C(N)=O)c1Cc1ccccc1 + [H] | 92.1
- C-C: NC(=O)c1[c]c(N)ccc1 + [CH2]c1ccccc1 | 90.8
- C-H: NC(=O)c1cccc(N)c1[CH]c1ccccc1 + [H] | 86.6

### NC(=O)c1cccc(S)c1S

- C-H: NC(=O)c1c[c]cc(S)c1S + [H] | 113.5
- C-H: NC(=O)c1cc[c]c(S)c1S + [H] | 113.2
- N-H: [NH]C(=O)c1cccc(S)c1S + [H] | 111.4
- C-H: NC(=O)c1[c]ccc(S)c1S + [H] | 110.7
- C-C: N[C]=O + Sc1[c]cccc1S | 99.9
- C-N: [NH2] + O=[C]c1cccc(S)c1S | 98.1
- C-S: NC(=O)c1ccc[c]c1S + [SH] | 88.6
- C-S: NC(=O)c1[c]c(S)ccc1 + [SH] | 86.7
- S-H: NC(=O)c1cccc(S)c1[S] + [H] | 80.9
- S-H: NC(=O)c1cccc([S])c1S + [H] | 80.3

### NCc1c(Br)cccc1[N+](=O)[O-]

- C-H: NCc1c([N+](=O)[O-])[c]ccc1Br + [H] | 115.7
- C-H: NCc1c(Br)[c]ccc1[N+](=O)[O-] + [H] | 114.1
- C-H: NCc1c(Br)c[c]cc1[N+](=O)[O-] + [H] | 113.9
- N-H: [NH]Cc1c(Br)cccc1[N+](=O)[O-] + [H] | 102.0
- C-C: [CH2]N + O=[N+]([O-])c1[c]c(Br)ccc1 | 97.9
- C-Br: NCc1[c]cccc1[N+](=O)[O-] + [Br] | 81.0
- C-H: N[CH]c1c(Br)cccc1[N+](=O)[O-] + [H] | 79.3
- C-N: [NH2] + [CH2]c1c(Br)cccc1[N+](=O)[O-] | 75.1
- C-N: NCc1[c]cccc1Br + O=[N+][O-] | 69.5

### NCc1c(CO)cccc1Cc1ccccc1

- C-H: NCc1c(CO)cccc1Cc1cc[c]cc1 + [H] | 113.0
- C-H: NCc1c(CO)[c]ccc1Cc1ccccc1 + [H] | 112.8
- C-H: NCc1c(CO)c[c]cc1Cc1ccccc1 + [H] | 112.6
- C-H: NCc1c(CO)cccc1Cc1[c]cccc1 + [H] | 112.4
- C-H: NCc1c(CO)cccc1Cc1c[c]ccc1 + [H] | 110.8
- C-H: NCc1c(Cc2ccccc2)[c]ccc1CO + [H] | 110.6
- O-H: NCc1c(C[O])cccc1Cc1ccccc1 + [H] | 107.8
- N-H: [NH]Cc1c(CO)cccc1Cc1ccccc1 + [H] | 101.2
- C-C: NCc1[c]cccc1Cc1ccccc1 + [CH2]O | 100.9
- C-C: [CH2]N + OCc1[c]c(Cc2ccccc2)ccc1 | 98.3
- C-C: [CH2]c1cccc(CO)c1CN + [c]1ccccc1 | 91.5
- C-C: NCc1[c]cccc1CO + [CH2]c1ccccc1 | 89.5
- C-O: [CH2]c1cccc(Cc2ccccc2)c1CN + [OH] | 85.7
- C-H: NCc1c([CH]c2ccccc2)cccc1CO + [H] | 85.6
- C-H: N[CH]c1c(CO)cccc1Cc1ccccc1 + [H] | 81.5
- C-H: NCc1c([CH]O)cccc1Cc1ccccc1 + [H] | 81.2
- C-N: [NH2] + [CH2]c1c(CO)cccc1Cc1ccccc1 | 76.0

### NCc1cccc(C(F)(F)F)c1-c1ccccc1

- C-F: NCc1cccc([C](F)F)c1-c1ccccc1 + [F] | 120.0
- C-C: NCc1[c]c(C(F)(F)F)ccc1 + [c]1ccccc1 | 115.6
- C-H: NCc1cc[c]c(C(F)(F)F)c1-c1ccccc1 + [H] | 113.8
- C-H: NCc1c[c]cc(C(F)(F)F)c1-c1ccccc1 + [H] | 113.2
- C-H: NCc1cccc(C(F)(F)F)c1-c1cc[c]cc1 + [H] | 113.0
- C-H: NCc1cccc(C(F)(F)F)c1-c1[c]cccc1 + [H] | 112.9
- C-H: NCc1cccc(C(F)(F)F)c1-c1c[c]ccc1 + [H] | 112.8
- C-H: NCc1[c]ccc(C(F)(F)F)c1-c1ccccc1 + [H] | 112.5
- C-C: NCc1ccc[c]c1-c1ccccc1 + F[C](F)F | 108.4
- N-H: [NH]Cc1cccc(C(F)(F)F)c1-c1ccccc1 + [H] | 99.6
- C-C: [CH2]N + FC(F)(F)c1ccc[c]c1-c1ccccc1 | 96.1
- C-H: N[CH]c1cccc(C(F)(F)F)c1-c1ccccc1 + [H] | 79.8
- C-N: [NH2] + [CH2]c1cccc(C(F)(F)F)c1-c1ccccc1 | 73.7

### NCc1cccc(CN)c1C=O

- C-H: NCc1[c]ccc(CN)c1C=O + [H] | 112.7
- C-H: NCc1c[c]cc(CN)c1C=O + [H] | 112.5
- N-H: [NH]Cc1cccc(CN)c1C=O + [H] | 100.7
- C-C: NCc1[c]c(CN)ccc1 + [CH]=O | 96.8
- C-C: [CH2]N + NCc1ccc[c]c1C=O | 93.6
- C-H: NCc1cccc(CN)c1[C]=O + [H] | 89.0
- C-H: N[CH]c1cccc(CN)c1C=O + [H] | 79.2
- C-N: [NH2] + [CH2]c1cccc(CN)c1C=O | 74.2

### NCc1cccc(Cl)c1C1CC1

- C-H: NCc1cc[c]c(Cl)c1C1CC1 + [H] | 114.3
- C-H: NCc1c[c]cc(Cl)c1C1CC1 + [H] | 112.9
- C-H: NCc1[c]ccc(Cl)c1C1CC1 + [H] | 112.7
- C-C: NCc1[c]c(Cl)ccc1 + [CH]1CC1 | 111.5
- C-H: NCc1cccc(Cl)c1C1[CH]C1 + [H] | 108.9
- N-H: [NH]Cc1cccc(Cl)c1C1CC1 + [H] | 100.1
- C-H: NCc1cccc(Cl)c1[C]1CC1 + [H] | 95.2
- C-Cl: NCc1ccc[c]c1C1CC1 + [Cl] | 94.2
- C-C: [CH2]N + Clc1ccc[c]c1C1CC1 | 92.4
- C-H: N[CH]c1cccc(Cl)c1C1CC1 + [H] | 79.7
- C-N: [NH2] + [CH2]c1cccc(Cl)c1C1CC1 | 72.9